**Proton affinities, calculated (gas phase, 298.15 K, ±0.5 kcal/mol)**

**c1ccc2c(CNC3CCCNCC3)cccc2c1**

| ion formed | atom | proton affinity (kcal/mol) |
| --- | --- | --- |
| c1ccc2c(CNC3CCC[NH2+]CC3)cccc2c1 | N | 244.7 |
| c1ccc2c(C[NH2+]C3CCCNCC3)cccc2c1 | N | 244.6 |

**COc1cncc(S(C)(=O)=O)c1**

| ion formed | atom | proton affinity (kcal/mol) |
| --- | --- | --- |
| COc1c[nH+]cc(S(C)(=O)=O)c1 | N | 217.6 |
| COc1cncc(S(C)(=O)=[OH+])c1 | O | 194.7 |
| C[OH+]c1cncc(S(C)(=O)=O)c1 | O | 174.3 |

**O=CC1CCCC1C=Cc1cccnn1**

| ion formed | atom | proton affinity (kcal/mol) |
| --- | --- | --- |
| O=CC1CCCC1C=Cc1cccn[nH+]1 | N | 237.8 |
| O=CC1CCCC1C=Cc1ccc[nH+]n1 | N | 226.9 |

**CCC(C)CCN(C)C**

| ion formed | atom | proton affinity (kcal/mol) |
| --- | --- | --- |
| CCC(C)CC[NH+](C)C | N | 232.3 |

**CC=NCc1ccccc1**

| ion formed | atom | proton affinity (kcal/mol) |
| --- | --- | --- |
| CC=[NH+]Cc1ccccc1 | N | 227.2 |